# Calculated isomers of C9H12O (isolated molecules, 298.15 K, ±0.2 kcal/mol)

{"isomer": "C#C[C@@H]1CC[C@@H](CC)C1=O", "enthalpy_above_the_lowest_of_these_kcal_per_mol": 0.0}
{"isomer": "C#C[C@@H]1CC[C@H](CC)C1=O", "enthalpy_above_the_lowest_of_these_kcal_per_mol": 0.5}